**Conformers, calculated (gas phase, atoms numbered as in the SMILES, hydrogens last, ±0.004 eV)**

NCN(C(=O)O)c1ccc(F)cc1:

conformer: shape | ΔE (eV)
1: H14-N1-C2-N3 58°; N1-C2-N3-C4 68°; C2-N3-C4-O5 2°; N3-C4-O6-H18 178°; C2-N3-C7-C8 50° | 0.000
2: H14-N1-C2-N3 168°; N1-C2-N3-C4 74°; C2-N3-C4-O5 4°; N3-C4-O6-H18 179°; C2-N3-C7-C8 -129° | 0.012
3: H14-N1-C2-N3 -56°; N1-C2-N3-C4 -73°; C2-N3-C4-O5 177°; N3-C4-O6-H18 -179°; C2-N3-C7-C8 143° | 0.025
4: H14-N1-C2-N3 -167°; N1-C2-N3-C4 -79°; C2-N3-C4-O5 178°; N3-C4-O6-H18 -179°; C2-N3-C7-C8 -38° | 0.054
5: H14-N1-C2-N3 -69°; N1-C2-N3-C4 -63°; C2-N3-C4-O5 -161°; N3-C4-O6-H18 16°; C2-N3-C7-C8 40°; hydrogen bond O6-H···N1 1.78 Å | 0.162

O=S(=O)([C@@H]1CCCCCCN1)N(/C=N/O)c1ccccn1:

1: O1-S2-C4-C5 -79°; O1-S2-N12-C13 159°; S2-N12-C13-N14 162°; C13-N14-O15-H37 -179°; S2-N12-C16-C17 98° | 0.000
2: O1-S2-C4-C5 76°; O1-S2-N12-C13 32°; S2-N12-C13-N14 164°; C13-N14-O15-H37 179°; S2-N12-C16-C17 123° | 0.126
3: O1-S2-C4-C5 -171°; O1-S2-N12-C13 50°; S2-N12-C13-N14 17°; C13-N14-O15-H37 178°; S2-N12-C16-C17 56° | 0.184
4: O1-S2-C4-C5 79°; O1-S2-N12-C13 27°; S2-N12-C13-N14 30°; C13-N14-O15-H37 177°; S2-N12-C16-C17 57° | 0.257
5: O1-S2-C4-C5 46°; O1-S2-N12-C13 -24°; S2-N12-C13-N14 -165°; C13-N14-O15-H37 -178°; S2-N12-C16-C17 -116° | 0.323

O=S(=O)([C@@H]1CCCCCCN1)N(/C=N\O)c1ccccn1:

1: O1-S2-C4-C5 73°; O1-S2-N12-C13 32°; S2-N12-C13-N14 -169°; C13-N14-O15-H37 179°; S2-N12-C16-C17 78° | 0.000
2: O1-S2-C4-C5 -167°; O1-S2-N12-C13 157°; S2-N12-C13-N14 157°; C13-N14-O15-H37 -179°; S2-N12-C16-C17 120° | 0.017
3: O1-S2-C4-C5 46°; O1-S2-N12-C13 152°; S2-N12-C13-N14 159°; C13-N14-O15-H37 -178°; S2-N12-C16-C17 114° | 0.097
4: O1-S2-C4-C5 174°; O1-S2-N12-C13 22°; S2-N12-C13-N14 159°; C13-N14-O15-H37 -178°; S2-N12-C16-C17 113° | 0.143
5: O1-S2-C4-C5 56°; O1-S2-N12-C13 23°; S2-N12-C13-N14 -166°; C13-N14-O15-H37 178°; S2-N12-C16-C17 76°; hydrogen bond N11-H···N21 2.26 Å | 0.173

Cc1nnn(/C=C/c2ccon2)c1N(C)C:

1: N4-N5-C6-C7 -174°; C6-C7-C8-C9 -3°; N5-C13-N14-C15 -148° | 0.000
2: N4-N5-C6-C7 7°; C6-C7-C8-C9 -1°; N5-C13-N14-C15 -143° | 0.003
3: N4-N5-C6-C7 -6°; C6-C7-C8-C9 -168°; N5-C13-N14-C15 -84° | 0.009
4: N4-N5-C6-C7 -173°; C6-C7-C8-C9 -176°; N5-C13-N14-C15 -149° | 0.075
5: N4-N5-C6-C7 -174°; C6-C7-C8-C9 172°; N5-C13-N14-C15 -148° | 0.078

C=C[C@@H](S)O/C=C/CO:

1: C1-C2-C3-S4 109°; C2-C3-S4-H14 178°; C2-C3-O5-C6 163°; C3-O5-C6-C7 -2°; C6-C7-C8-O9 -116° | 0.000
2: C1-C2-C3-S4 110°; C2-C3-S4-H14 175°; C2-C3-O5-C6 163°; C3-O5-C6-C7 -1°; C6-C7-C8-O9 116° | 0.003
3: C1-C2-C3-S4 110°; C2-C3-S4-H14 55°; C2-C3-O5-C6 170°; C3-O5-C6-C7 169°; C6-C7-C8-O9 117° | 0.023
4: C1-C2-C3-S4 110°; C2-C3-S4-H14 48°; C2-C3-O5-C6 80°; C3-O5-C6-C7 0°; C6-C7-C8-O9 117° | 0.044
5: C1-C2-C3-S4 108°; C2-C3-S4-H14 171°; C2-C3-O5-C6 164°; C3-O5-C6-C7 -3°; C6-C7-C8-O9 -112° | 0.062

19
C=C[C@@H](S)O/C=C/CO conformer 1, 0.000 eV
C 1.5492 -1.9228 2.7034
C 0.3451 -1.5725 2.2610
C 0.1194 -0.9885 0.9065
S -0.7282 -2.2590 -0.0968
O -0.6643 0.1771 1.0798
C -0.7002 1.0653 0.0580
C -0.0618 1.0210 -1.1155
C -0.2389 2.1166 -2.1147
O -0.8674 1.6622 -3.3087
H 2.4323 -1.7873 2.0935
H 1.6813 -2.3578 3.6828
H -0.5426 -1.7054 2.8663
H 1.0673 -0.7307 0.4349
H -0.8485 -1.5175 -1.2040
H -1.3434 1.8970 0.3131
H 0.5783 0.1962 -1.3986
H 0.7242 2.5085 -2.4362
H -0.8017 2.9409 -1.6669
H -1.7000 1.2567 -3.0578

19
C=C[C@@H](S)O/C=C/CO conformer 2, 0.003 eV
C 1.0702 -0.1365 3.4069
C -0.0455 -0.3717 2.7226
C -0.0605 -0.5690 1.2437
S -0.4504 -2.3286 0.9370
O -1.0436 0.2997 0.7134
C -0.9971 0.5622 -0.6148
C -0.1230 0.1256 -1.5268
C -0.2274 0.5739 -2.9480
O 0.9041 1.3348 -3.3566
H 1.0539 -0.0145 4.4797
H 2.0285 -0.0655 2.9104
H -1.0078 -0.4443 3.2130
H 0.9130 -0.3336 0.8141
H -0.5232 -2.2289 -0.3956
H -1.8121 1.2178 -0.8910
H 0.7038 -0.5254 -1.2755
H -0.2530 -0.2773 -3.6261
H -1.1517 1.1416 -3.0901
H 1.0215 2.0397 -2.7162

19
C=C[C@@H](S)O/C=C/CO conformer 3, 0.023 eV
C 3.2189 -1.3646 -1.4898
C 2.0639 -0.7300 -1.6672
C 1.3859 0.0451 -0.5908
S 1.4310 1.8424 -0.9095
O 0.0670 -0.4505 -0.4833
C -0.6315 -0.0111 0.6011
C -1.9409 -0.2143 0.7230
C -2.6867 0.2373 1.9324
O -3.6696 1.2191 1.6217
H 3.6919 -1.9022 -2.2976
H 3.7254 -1.3530 -0.5341
H 1.5551 -0.7438 -2.6234
H 1.9163 -0.0710 0.3583
H 0.8708 1.7639 -2.1227
H -0.0499 0.4855 1.3709
H -2.4901 -0.6938 -0.0766
H -1.9847 0.6133 2.6830
H -3.2413 -0.5852 2.3802
H -3.2314 1.9126 1.1242

19
C=C[C@@H](S)O/C=C/CO conformer 4, 0.044 eV
C -1.5940 -1.4642 -1.2225
C -1.2038 -0.2287 -1.5229
C 0.2242 0.1758 -1.6974
S 0.6109 0.5444 -3.4217
O 0.5257 1.3310 -0.9230
C 0.7611 1.1431 0.4011
C 0.7446 0.0077 1.1044
C 1.0568 0.0181 2.5641
O -0.0475 -0.4104 3.3539
H -2.6399 -1.7142 -1.1270
H -0.8767 -2.2610 -1.0743
H -1.9257 0.5670 -1.6676
H 0.8993 -0.6396 -1.4274
H -0.4462 1.3392 -3.6254
H 1.0065 2.0881 0.8673
H 0.4668 -0.9402 0.6673
H 1.8570 -0.6820 2.7970
H 1.3892 1.0157 2.8669
H -0.8080 0.1100 3.0871

CO[C@@H]1O[C@@H]1O:

1: C1-O2-C3-O4 -77°; O4-C5-O6-H12 -59°; hydrogen bond O6-H···O2 2.19 Å | 0.000
2: C1-O2-C3-O4 174°; O4-C5-O6-H12 -53°; hydrogen bond O6-H···O2 2.22 Å | 0.101

12
CO[C@@H]1O[C@@H]1O conformer 1, 0.000 eV
C -1.7678 0.0319 -0.4943
O -0.7130 -0.1130 0.4499
C 0.4062 0.5915 0.0831
O 1.2092 0.0072 -0.9430
C 1.6702 -0.0427 0.4131
O 1.6947 -1.2546 1.0365
H -2.0430 1.0833 -0.5980
H -1.4681 -0.3645 -1.4636
H -2.6140 -0.5274 -0.1107
H 0.2606 1.6634 -0.0060
H 2.5723 0.5191 0.6040
H 0.7927 -1.5941 1.0288

12
CO[C@@H]1O[C@@H]1O conformer 2, 0.101 eV
C -0.9391 -1.4438 -0.1976
O -0.8828 -0.0515 -0.4784
C -0.2412 0.6358 0.5388
O -0.0420 1.9937 0.2534
C 1.1030 1.1275 0.2495
O 1.6808 0.8630 -0.9575
H -1.4834 -1.9043 -1.0148
H -1.4692 -1.6291 0.7389
H 0.0621 -1.8746 -0.1353
H -0.6074 0.3960 1.5335
H 1.8414 1.3400 1.0078
H 0.9776 0.5474 -1.5383